## Reaction energies, computed (gas phase, 298.15 K, machine-learned potential, ±1 kcal/mol)

{"reaction": "CC(=O)Nc1ccc2cccc(C(C)C)c2c1 + chlorine, ClCl = CC(=O)Nc1ccc2cccc(C(C)CCl)c2c1 + hydrogen chloride, Cl", "type": "chlorination of a saturated carbon", "delta_h_kcal_per_mol": -28.5}
{"reaction": "CC(=O)Nc1ccc2cccc(C(C)C)c2c1 + chlorine, ClCl = CC(=O)Nc1ccc2cc(Cl)cc(C(C)C)c2c1 + hydrogen chloride, Cl", "type": "chlorination of the aromatic ring", "delta_h_kcal_per_mol": -30.0}
{"reaction": "CC(=O)Nc1ccc2cccc(C(C)C)c2c1 + nitric acid, O[N+](=O)[O-] = CC(=O)Nc1ccc2cc([N+](=O)[O-])cc(C(C)C)c2c1 + water, O", "type": "nitration of the aromatic ring with nitric acid", "delta_h_kcal_per_mol": -32.0}
{"reaction": "CC(=O)Nc1ccc2cccc(C(C)C)c2c1 + nitric acid, O[N+](=O)[O-] = CC(=O)Nc1ccc2c([N+](=O)[O-])ccc(C(C)C)c2c1 + water, O", "type": "nitration of the aromatic ring with nitric acid", "delta_h_kcal_per_mol": -27.8}
{"reaction": "CC(=O)Nc1ccc2cccc(C(C)C)c2c1 + chlorine, ClCl = CC(=O)Nc1cc2c(C(C)C)cccc2cc1Cl + hydrogen chloride, Cl", "type": "chlorination of the aromatic ring", "delta_h_kcal_per_mol": -30.3}
{"reaction": "CC(=O)Nc1ccc2cccc(C(C)C)c2c1 + water, O = acetic acid, CC(=O)O + CC(C)c1cccc2ccc(N)cc12", "type": "hydrolysis of the C(=O)-N bond", "delta_h_kcal_per_mol": 2.0}
{"reaction": "CC(=O)Nc1ccc2cccc(C(C)C)c2c1 + chlorine, ClCl = CC(C)c1cccc2ccc(NC(=O)CCl)cc12 + hydrogen chloride, Cl", "type": "chlorination of a saturated carbon", "delta_h_kcal_per_mol": -27.1}
{"reaction": "CC(=O)Nc1ccc2cccc(C(C)C)c2c1 + methane, C = CC(=O)Nc1ccc2cccc(C)c2c1 + propane, CCC", "type": "exchange of groups with methane", "delta_h_kcal_per_mol": 2.6}